Reaction energies (calculated, isolated molecules, 298.15 K, machine-learned potential, ±0.04 eV)

reaction: type; heat of reaction (eV); Gibbs energy of reaction (eV)
CN(C)c1cccc(CSC2CCc3ocnc32)c1 + hydrogen peroxide, OO → CN(C)c1cccc(CS(=O)C2CCc3ocnc32)c1 + water, O: oxidation of the sulfur atom with hydrogen peroxide; -2.278; -2.222
CN(C)c1cccc(CSC2CCc3ocnc32)c1 + chlorine, ClCl → CN(C)c1cccc(CSC2CCc3oc(Cl)nc32)c1 + hydrogen chloride, Cl: chlorination of the aromatic ring; -1.133; -1.082
CN(C)c1cccc(CSC2CCc3ocnc32)c1 + chlorine, ClCl → CN(C)c1cccc(CSC2CC(Cl)c3ocnc32)c1 + hydrogen chloride, Cl: chlorination of a saturated carbon; -1.223; -1.190
CN(C)c1cccc(CSC2CCc3ocnc32)c1 + nitric acid, O[N+](=O)[O-] → CN(C)c1cccc(CSC2CCc3ocnc32)c1[N+](=O)[O-] + water, O: nitration of the aromatic ring with nitric acid; -1.058; -0.956
c1ccc(CN2CCNCC2)cc1 + nitric acid, O[N+](=O)[O-] → O=[N+]([O-])c1ccccc1CN1CCNCC1 + water, O: nitration of the aromatic ring with nitric acid; -1.268; -1.183
c1ccc(CN2CCNCC2)cc1 + chlorine, ClCl → ClC1CN(Cc2ccccc2)CCN1 + hydrogen chloride, Cl: chlorination of a saturated carbon; -1.368; -1.338
c1ccc(CN2CCNCC2)cc1 + nitric acid, O[N+](=O)[O-] → O=[N+]([O-])c1ccc(CN2CCNCC2)cc1 + water, O: nitration of the aromatic ring with nitric acid; -1.353; -1.284
c1ccc(CN2CCNCC2)cc1 + chlorine, ClCl → ClC(c1ccccc1)N1CCNCC1 + hydrogen chloride, Cl: chlorination of a saturated carbon; -1.458; -1.420
COC(=O)NC(=O)NN(C)C + water, O → CN(C)NC(N)=O + COC(=O)O: hydrolysis of the C(=O)-N bond; 0.078; 0.012
COC(=O)NC(=O)NN(C)C + water, O → CN(C)NC(=O)NC(=O)O + methanol, CO: hydrolysis of the C(=O)-O bond; 0.076; 0.035
COC(=O)NC(=O)NN(C)C + chlorine, ClCl → COC(=O)NC(=O)NN(C)CCl + hydrogen chloride, Cl: chlorination of a saturated carbon; -1.220; -1.210
COC(=O)NC(=O)NN(C)C + water, O → CN(C)NC(=O)O + COC(N)=O: hydrolysis of the C(=O)-N bond; 0.036; -0.033
C#Cc1cccc2ccc(C=O)cc12 + methane, C → acetylene, C#C + Cc1cccc2ccc(C=O)cc12: exchange of groups with methane; 0.355; 0.356
C#Cc1cccc2ccc(C=O)cc12 + chlorine, ClCl → C#Cc1cccc2c(Cl)cc(C=O)cc12 + hydrogen chloride, Cl: chlorination of the aromatic ring; -1.237; -1.213
C#Cc1cccc2ccc(C=O)cc12 + hydrogen, [H][H] → C#Cc1cccc2ccc(CO)cc12: hydrogenation of the C=O bond; -0.598; -0.237
C#Cc1cccc2ccc(C=O)cc12 + hydrogen peroxide, OO → C#Cc1cccc2ccc(C(=O)O)cc12 + water, O: oxidation of the C(=O)-H group with hydrogen peroxide; -3.759; -3.697